Enthalpies of homolysis (computed, gas phase, 298.15 K, some bonds left out, ±0.5 kcal/mol)

**CS(=O)(=O)C1OC1C#N**

bond: radicals formed | enthalpy of homolysis (kcal/mol)
- C-S: methyl radical, [CH3] + N#CC1OC1[S](=O)=O | 74.1
- C-S: C[S](=O)=O + N#CC1[CH]O1 | 71.9
- C-C: CS(=O)(=O)C1[CH]O1 + [C]#N | 119.7
- C-H: [CH2]S(=O)(=O)C1OC1C#N + hydrogen atom, [H] | 104.9
- C-H: CS(=O)(=O)[C]1OC1C#N + hydrogen atom, [H] | 105.5
- C-H: CS(=O)(=O)C1O[C]1C#N + hydrogen atom, [H] | 103.1

**CC(C)C1CCOCS1**

- C-C: methyl radical, [CH3] + C[CH]C1CCOCS1 | 86.7
- C-C: isopropyl radical, C[CH]C + [CH]1CCOCS1 | 81.3
- C-H: [CH2]C(C)C1CCOCS1 + hydrogen atom, [H] | 101.7
- C-H: C[C](C)C1CCOCS1 + hydrogen atom, [H] | 96.3
- C-H: CC(C)[C]1CCOCS1 + hydrogen atom, [H] | 92.5
- C-H: CC(C)C1[CH]COCS1 + hydrogen atom, [H] | 98.6
- C-H: CC(C)C1CCO[CH]S1 + hydrogen atom, [H] | 92.2

**CP(C)N1CCCCC1**

- C-P: methyl radical, [CH3] + C[P]N1CCCCC1 | 70.5
- N-P: C[P]C + C1CC[N]CC1 | 73.3
- C-H: [CH2]P(C)N1CCCCC1 + hydrogen atom, [H] | 97.2
- C-H: CP(C)N1[CH]CCCC1 + hydrogen atom, [H] | 91.9
- C-H: CP(C)N1C[CH]CCC1 + hydrogen atom, [H] | 100.5
- C-H: CP(C)N1CC[CH]CC1 + hydrogen atom, [H] | 99.2

**CC(C)CCS(C)=O**

- C-C: methyl radical, [CH3] + C[CH]CCS(C)=O | 88.2
- C-C: isopropyl radical, C[CH]C + [CH2]CS(C)=O | 86.2
- C-C: [CH2]C(C)C + [CH2]S(C)=O | 89.6
- C-S: [CH2]CC(C)C + C[S]=O | 54.5
- C-S: CC(C)CC[S]=O + methyl radical, [CH3] | 54.4
- C-H: [CH2]C(C)CCS(C)=O + hydrogen atom, [H] | 101.5
- C-H: C[C](C)CCS(C)=O + hydrogen atom, [H] | 96.9
- C-H: CC(C)[CH]CS(C)=O + hydrogen atom, [H] | 97.1
- C-H: CC(C)C[CH]S(C)=O + hydrogen atom, [H] | 97.5
- C-H: [CH2]S(=O)CCC(C)C + hydrogen atom, [H] | 101.2

**CCCC(=O)C(=O)CS**

- C-C: methyl radical, [CH3] + [CH2]CC(=O)C(=O)CS | 89.6
- C-C: ethyl radical, [CH2]C + [CH2]C(=O)C(=O)CS | 82.3
- C-C: [CH2]CC + O=[C]C(=O)CS | 85.7
- C-C: CCC[C]=O + O=[C]CS | 74.0
- C-C: CCCC(=O)[C]=O + [CH2]S | 76.9
- C-S: [CH2]C(=O)C(=O)CCC + sulfanyl radical, [SH] | 66.9
- C-H: [CH2]CCC(=O)C(=O)CS + hydrogen atom, [H] | 101.6
- C-H: C[CH]CC(=O)C(=O)CS + hydrogen atom, [H] | 98.1
- C-H: CC[CH]C(=O)C(=O)CS + hydrogen atom, [H] | 89.9
- C-H: CCCC(=O)C(=O)[CH]S + hydrogen atom, [H] | 79.4
- S-H: CCCC(=O)C(=O)C[S] + hydrogen atom, [H] | 87.6

**C=CC1CNCCO1**

- C-C: vinyl radical, [CH]=C + [CH]1CNCCO1 | 99.2
- C-H: [CH]=CC1CNCCO1 + hydrogen atom, [H] | 111.5
- C-H: C=[C]C1CNCCO1 + hydrogen atom, [H] | 109.5
- C-H: C=C[C]1CNCCO1 + hydrogen atom, [H] | 83.0
- C-H: C=CC1[CH]NCCO1 + hydrogen atom, [H] | 93.3
- N-H: C=CC1C[N]CCO1 + hydrogen atom, [H] | 94.7
- C-H: C=CC1CN[CH]CO1 + hydrogen atom, [H] | 93.0
- C-H: C=CC1CNC[CH]O1 + hydrogen atom, [H] | 97.2